# Reaction energies (computed, isolated molecules, 298.15 K, ±0.03 eV)

reaction	type	heat of reaction (eV)	Gibbs energy of reaction (eV)
C=CC=C(C#CC)C=O + OO (hydrogen peroxide) -> C=CC=C(C#CC)C(=O)O + O (water)	oxidation of the C(=O)-H group with hydrogen peroxide	-3.728	-3.667
C=CC=C(C#CC)C=O + C (methane) -> C=CC=C(C)C#CC + C=O (formaldehyde)	exchange of groups with methane	0.503	0.442
C=CC=C(C#CC)C=O + [H][H] (hydrogen) -> C=CCC(C#CC)C=O	hydrogenation of the C=C bond	-0.759	-0.407
C=CC=C(C#CC)C=O + C (methane) -> C#CC (propyne) + C=CC=C(C)C=O	exchange of groups with methane	0.279	0.253
C=CC=C(C#CC)C=O + C#N (hydrogen cyanide) -> C=CC=C(C#CC)C(O)C#N	addition of hydrogen cyanide to the carbonyl group	-0.394	0.082
C=CC=C(C#CC)C=O + C=C (ethylene) -> CC#CC1(C=O)C=CCCC1	Diels-Alder reaction with ethylene	-1.416	-0.809
C=CC=C(C#CC)C=O + O (water) -> C=CC(O)C(C#CC)C=O	addition of water to the C=C bond	0.031	0.516
C=CC=C(C#CC)C=O + NO (hydroxylamine) -> C=CC=C(C#CC)C=NO + O (water)	oxime formation	-0.556	-0.494
CC(C)(C)C1CCCS1 + ClCl (chlorine) -> CC(C)(C)C1(Cl)CCCS1 + Cl (hydrogen chloride)	chlorination of a saturated carbon	-1.293	-1.252
CC(C)(C)C1CCCS1 + OO (hydrogen peroxide) -> CC(C)(C)C1CCCS1=O + O (water)	oxidation of the sulfur atom with hydrogen peroxide	-2.221	-2.154
CC(C)(C)C1CCCS1 + C (methane) -> CC(C)C (isobutane) + CC1CCCS1	exchange of groups with methane	0.187	0.097
CC(C)(C)C1CCCS1 + ClCl (chlorine) -> CC(C)(C)C1SCCC1Cl + Cl (hydrogen chloride)	chlorination of a saturated carbon	-1.307	-1.262
[C-]#[N+]CCC#C -> C#CCCC#N	rearrangement of the isocyanide to the nitrile	-0.978	-0.970
[C-]#[N+]CCC#C + [H][H] (hydrogen) -> [C-]#[N+]CCC=C	hydrogenation of the C#C bond to C=C	-1.767	-1.383
[C-]#[N+]CCC#C + ClCl (chlorine) -> [C-]#[N+]CC(Cl)C#C + Cl (hydrogen chloride)	chlorination of a saturated carbon	-1.059	-1.038
[C-]#[N+]CCC#C + C (methane) -> C#C (acetylene) + [C-]#[N+]CCC	exchange of groups with methane	0.240	0.248
[C-]#[N+]CCC#C + C (methane) -> C#CC (propyne) + [C-]#[N+]CC	exchange of groups with methane	0.038	-0.008
[C-]#[N+]CCC#C + ClCl (chlorine) -> [C-]#[N+]C(Cl)CC#C + Cl (hydrogen chloride)	chlorination of a saturated carbon	-1.074	-1.052
CC(C)CF + ClCl (chlorine) -> CC(C)(Cl)CF + Cl (hydrogen chloride)	chlorination of a saturated carbon	-1.433	-1.395
CC(C)CF + C (methane) -> CCC (propane) + CCF	exchange of groups with methane	0.170	0.096
CC(C)CF + ClCl (chlorine) -> CC(C)C(F)Cl + Cl (hydrogen chloride)	chlorination of a saturated carbon	-1.386	-1.355
Cc1c[nH]c(CN)n1 + ClCl (chlorine) -> NCc1nc(CCl)c[nH]1 + Cl (hydrogen chloride)	chlorination of a saturated carbon	-1.182	-1.164
Cc1c[nH]c(CN)n1 + ClCl (chlorine) -> Cc1c[nH]c(C(N)Cl)n1 + Cl (hydrogen chloride)	chlorination of a saturated carbon	-1.410	-1.387
Cc1c[nH]c(CN)n1 + C (methane) -> CN (methylamine) + Cc1c[nH]c(C)n1	exchange of groups with methane	0.245	0.131
Cc1c[nH]c(CN)n1 + ClCl (chlorine) -> Cc1nc(CN)[nH]c1Cl + Cl (hydrogen chloride)	chlorination of the aromatic ring	-1.168	-1.161
Cc1c[nH]c(CN)n1 + O[N+](=O)[O-] (nitric acid) -> Cc1nc(CN)[nH]c1[N+](=O)[O-] + O (water)	nitration of the aromatic ring with nitric acid	-1.327	-1.279
CC(=O)NCC=[N+]=[N-] + O (water) -> CC(=O)O (acetic acid) + [N-]=[N+]=CCN	hydrolysis of the C(=O)-N bond	0.234	0.179
CC(=O)NCC=[N+]=[N-] + C (methane) -> CC=[N+]=[N-] + CNC(C)=O (N-methylacetamide)	exchange of groups with methane	0.201	0.057
CC(=O)NCC=[N+]=[N-] + C (methane) -> C=[N+]=[N-] (diazomethane) + CCNC(C)=O	exchange of groups with methane	0.108	0.049
CC(=O)NCC=[N+]=[N-] + ClCl (chlorine) -> CC(=O)NC(Cl)C=[N+]=[N-] + Cl (hydrogen chloride)	chlorination of a saturated carbon	-1.260	-1.236
CC(=O)NCC=[N+]=[N-] + ClCl (chlorine) -> [N-]=[N+]=CCNC(=O)CCl + Cl (hydrogen chloride)	chlorination of a saturated carbon	-1.165	-1.112
CC(=O)NCC=[N+]=[N-] + O (water) -> CC(=O)NCCO + N#N (nitrogen)	exchange of diazo nitrogen for water	-2.582	-2.513